Calculated heats of reaction (gas phase, 298.15 K, machine-learned potential, ±0.8 kcal/mol)

| reaction | ΔH (kcal/mol) | ΔG (kcal/mol) |
| --- | --- | --- |
| ClC1CCNc2nn[nH]c21 + hydrogen chloride (Cl) -> C1CNc2nn[nH]c2C1 + chlorine (ClCl) | 30.5 | 30.0 |
| ClC1CNc2nn[nH]c2C1 + hydrogen chloride (Cl) -> C1CNc2nn[nH]c2C1 + chlorine (ClCl) | 29.9 | 29.4 |
| CC(C)(Cl)c1cc(C#N)cc(-c2ccccc2)c1 + hydrogen chloride (Cl) -> CC(C)c1cc(C#N)cc(-c2ccccc2)c1 + chlorine (ClCl) | 30.7 | 29.4 |
| ethane (CC) + CCc1cc(C#N)cc(-c2ccccc2)c1 -> CC(C)c1cc(C#N)cc(-c2ccccc2)c1 + methane (C) | -3.9 | -2.7 |
| CC(CCl)c1cc(C#N)cc(-c2ccccc2)c1 + hydrogen chloride (Cl) -> CC(C)c1cc(C#N)cc(-c2ccccc2)c1 + chlorine (ClCl) | 28.3 | 27.4 |
| CC(C)c1cc(-c2ccccc2)cc(C#N)c1Cl + hydrogen chloride (Cl) -> CC(C)c1cc(C#N)cc(-c2ccccc2)c1 + chlorine (ClCl) | 26.7 | 26.1 |
| CC(C)c1cc(C(N)=O)cc(-c2ccccc2)c1 -> CC(C)c1cc(C#N)cc(-c2ccccc2)c1 + water (O) | 17.3 | 5.9 |
| CC(C)c1cc(-c2ccccc2)cc(C#N)c1[N+](=O)[O-] + water (O) -> CC(C)c1cc(C#N)cc(-c2ccccc2)c1 + nitric acid (O[N+](=O)[O-]) | 22.4 | 21.0 |
| CC(C)c1cc(C#N)cc(-c2ccccc2)c1Cl + hydrogen chloride (Cl) -> CC(C)c1cc(C#N)cc(-c2ccccc2)c1 + chlorine (ClCl) | 26.0 | 25.3 |
| CC(C)c1cc(C#N)cc(-c2cccc([N+](=O)[O-])c2)c1 + water (O) -> CC(C)c1cc(C#N)cc(-c2ccccc2)c1 + nitric acid (O[N+](=O)[O-]) | 30.0 | 28.3 |
| C=CC(C(=C)C)S(=O)C=CC(C)(C)C + water (O) -> C=CC(SC=CC(C)(C)C)C(=C)C + hydrogen peroxide (OO) | 51.4 | 49.6 |
| C=CC(SC=CC(C)(C)CCl)C(=C)C + hydrogen chloride (Cl) -> C=CC(SC=CC(C)(C)C)C(=C)C + chlorine (ClCl) | 28.8 | 28.0 |
| C=C(C)C(SC=CC(C)(C)C)C(Br)CBr -> C=CC(SC=CC(C)(C)C)C(=C)C + bromine (BrBr) | 27.9 | 15.4 |
| C=C(C)C(CC)SC=CC(C)(C)C -> C=CC(SC=CC(C)(C)C)C(=C)C + hydrogen ([H][H]) | 31.0 | 22.1 |
| C=CC(SC=CC(C)(C)C)C(=C)CCl + hydrogen chloride (Cl) -> C=CC(SC=CC(C)(C)C)C(=C)C + chlorine (ClCl) | 27.7 | 26.5 |
| C=CC(SC=CC(C)(C)C)C(C)(C)O -> C=CC(SC=CC(C)(C)C)C(=C)C + water (O) | 13.3 | 1.3 |
| ethylene (C=C) + C=C(C)C(C)SC=CC(C)(C)C -> C=CC(SC=CC(C)(C)C)C(=C)C + methane (C) | -4.0 | -3.2 |
| C=CC(SC1CC=CCC1C(C)(C)C)C(=C)C -> C=CC(SC=CC(C)(C)C)C(=C)C + 1,3-butadiene (C=CC=C) | 34.9 | 18.6 |
| CC(=O)Oc1ccsc1[N+](=O)[O-] + water (O) -> CC(=O)Oc1ccsc1 + nitric acid (O[N+](=O)[O-]) | 24.5 | 22.5 |
| CC(=O)Oc1cscc1Cl + hydrogen chloride (Cl) -> CC(=O)Oc1ccsc1 + chlorine (ClCl) | 26.7 | 26.1 |
| O=C(CCl)Oc1ccsc1 + hydrogen chloride (Cl) -> CC(=O)Oc1ccsc1 + chlorine (ClCl) | 22.6 | 21.7 |
| CC(=O)Oc1csc([N+](=O)[O-])c1 + water (O) -> CC(=O)Oc1ccsc1 + nitric acid (O[N+](=O)[O-]) | 25.9 | 24.4 |
| CC(=O)Oc1ccsc1Cl + hydrogen chloride (Cl) -> CC(=O)Oc1ccsc1 + chlorine (ClCl) | 23.9 | 23.5 |
| ethane (CC) + O=COc1ccsc1 -> CC(=O)Oc1ccsc1 + methane (C) | -10.0 | -9.9 |
| acetic acid (CC(=O)O) + Oc1ccsc1 -> CC(=O)Oc1ccsc1 + water (O) | 0.7 | 1.9 |